# Calculated molecules in contact (gas phase, best geometry found, against the relaxed molecules far apart, ±0.4 kJ/mol)

pair: binding energy (kJ/mol)
C=CCCP with c1ccccc1: 14.7
CC#C[C@@H](C)Br with Cl: 18.3